## Enthalpies of isomers, computed (gas phase, 298.15 K, ±0.4 kcal/mol)

### C16H23F2NO5

isomer	ΔH relative to the lowest isomer listed (kcal/mol)
C[C@@]1(C(=O)N[C@@]23CCC[C@@H]2[C@H](C(F)F)CO3)CC[C@H](C=O)[C@H](O)O1	4.3
C[C@@]1(C(=O)N[C@@]23CCC[C@H]2[C@@H](C(F)F)CO3)CC[C@@H](C=O)[C@H](O)O1	18.1
C[C@@]1(C(=O)N[C@@]23CCC[C@@H]2[C@@H](C(F)F)CO3)CC[C@H](C=O)[C@H](O)O1	0.0
C[C@@]1(C(=O)N[C@@]23CCC[C@@H]2[C@H](C(F)F)CO3)CC[C@@H](C=O)[C@H](O)O1	5.5

### C8H10N2O2

isomer	ΔH relative to the lowest isomer listed (kcal/mol)
CC(=O)[C@@H]1CCN(C#N)C(=O)C1	16.7
C#C[C@@H]1CCN(C(N)=O)C(=O)C1	19.4
C#C[C@@H]1CC(=O)N(NC(C)=O)C1	51.3
C#CN1C[C@@H](NC(C)=O)CC1=O	37.6
CC(=O)N1CC[C@@H](C#N)CC1=O	0.0

### C4H7ClO2S

isomer	ΔH relative to the lowest isomer listed (kcal/mol)
C/C(=C\Cl)S(C)(=O)=O	27.7
CC(=O)O[C@@H](Cl)CS	0.0
CSCOC(=O)CCl	10.5
CSCC(=O)OCCl	8.1
CS[C@@H](O)C(=O)CCl	16.3
C[S@@](=O)[C@@H]1O[C@H]1CCl	56.1
CS(=O)(=O)C/C=C\Cl	27.3
C[S@@](=O)/C=C\[C@H](O)Cl	41.1
COC(=O)CSCCl	9.0
CC(=O)OCSCCl	6.0
O=C(CCO)SCCl	11.2
C/C(Cl)=C\S(C)(=O)=O	29.3